# Bond strengths of Fc1ccc(C2C3C(Cl)C23)cc1 (computed, isolated molecules, 298.15 K, from a machine-learned potential, ±2 kJ/mol)

bond: radicals formed, bond dissociation enthalpy (kJ/mol)
C-Cl: Fc1ccc(C2C3[CH]C32)cc1 + [Cl], 369
C-H: Fc1ccc([C]2C3C(Cl)C23)cc1 + [H], 397
C-H: Fc1ccc(C2C3[C](Cl)C32)cc1 + [H], 424
C-C: Fc1cc[c]cc1 + ClC1C2[CH]C12, 450
C-H: Fc1ccc(C2[C]3C(Cl)C32)cc1 + [H], 469
C-H: Fc1c[c]c(C2C3C(Cl)C23)cc1 + [H], 481
C-H: Fc1[c]cc(C2C3C(Cl)C23)cc1 + [H], 482
C-F: [F] + ClC1C2C(c3cc[c]cc3)C12, 530